**Bond strengths, calculated (gas phase, 298.15 K, some bonds left out, ±2 kJ/mol)**

COC(=O)N1CCC(c2ccccc2)CC1=O

| bond | radicals formed | bond dissociation enthalpy (kJ/mol) |
| --- | --- | --- |
| C-H | COC(=O)N1CCC(c2cc[c]cc2)CC1=O + hydrogen atom, [H] | 473.0 |
| C-H | COC(=O)N1CCC(c2c[c]ccc2)CC1=O + hydrogen atom, [H] | 471.3 |
| C-H | COC(=O)N1CCC(c2[c]cccc2)CC1=O + hydrogen atom, [H] | 468.2 |
| C-C | COC(=O)N1CC[CH]CC1=O + phenyl radical, [c]1ccccc1 | 419.8 |
| C-H | COC(=O)N1C[CH]C(c2ccccc2)CC1=O + hydrogen atom, [H] | 419.1 |
| C-H | [CH2]OC(=O)N1CCC(c2ccccc2)CC1=O + hydrogen atom, [H] | 416.7 |
| C-N | CO[C]=O + O=C1CC(c2ccccc2)CC[N]1 | 406.7 |
| C-O | methoxy radical, C[O] + O=[C]N1CCC(c2ccccc2)CC1=O | 400.9 |
| C-H | COC(=O)N1[CH]CC(c2ccccc2)CC1=O + hydrogen atom, [H] | 394.6 |
| C-H | COC(=O)N1CCC(c2ccccc2)[CH]C1=O + hydrogen atom, [H] | 386.9 |
| C-H | COC(=O)N1CC[C](c2ccccc2)CC1=O + hydrogen atom, [H] | 359.5 |
| C-O | methyl radical, [CH3] + [O]C(=O)N1CCC(c2ccccc2)CC1=O | 343.8 |

COC(=O)CNCOC(C)=O

| bond | radicals formed | bond dissociation enthalpy (kJ/mol) |
| --- | --- | --- |
| C-H | [CH2]OC(=O)CNCOC(C)=O + hydrogen atom, [H] | 416.7 |
| N-H | COC(=O)C[N]COC(C)=O + hydrogen atom, [H] | 416.4 |
| C-O | COC(=O)CNC[O] + acetyl radical, C[C]=O | 414.8 |
| C-O | methoxy radical, C[O] + CC(=O)OCNC[C]=O | 407.4 |
| C-H | [CH2]C(=O)OCNCC(=O)OC + hydrogen atom, [H] | 407.4 |
| C-H | COC(=O)CN[CH]OC(C)=O + hydrogen atom, [H] | 404.3 |
| C-C | COC(=O)CNCO[C]=O + methyl radical, [CH3] | 387.5 |
| C-N | COC(=O)C[NH] + [CH2]OC(C)=O | 361.4 |
| C-O | [CH2]NCC(=O)OC + CC([O])=O | 356.8 |
| C-C | CO[C]=O + [CH2]NCOC(C)=O | 354.6 |
| C-H | COC(=O)[CH]NCOC(C)=O + hydrogen atom, [H] | 341.9 |
| C-N | [CH2]C(=O)OC + CC(=O)OC[NH] | 339.6 |

O=[N+]([O-])c1nc(-c2ccccc2)cs1

| bond | radicals formed | bond dissociation enthalpy (kJ/mol) |
| --- | --- | --- |
| C-C | O=[N+]([O-])c1n[c]cs1 + phenyl radical, [c]1ccccc1 | 512.9 |
| C-H | O=[N+]([O-])c1nc(-c2ccccc2)[c]s1 + hydrogen atom, [H] | 492.7 |
| C-H | O=[N+]([O-])c1nc(-c2cc[c]cc2)cs1 + hydrogen atom, [H] | 473.3 |
| C-H | O=[N+]([O-])c1nc(-c2c[c]ccc2)cs1 + hydrogen atom, [H] | 472.5 |
| C-H | O=[N+]([O-])c1nc(-c2[c]cccc2)cs1 + hydrogen atom, [H] | 468.6 |
| C-N | O=[N+][O-] + [c]1nc(-c2ccccc2)cs1 | 274.5 |

NS(=O)(=O)c1nncs1

| bond | radicals formed | bond dissociation enthalpy (kJ/mol) |
| --- | --- | --- |
| C-H | NS(=O)(=O)c1nn[c]s1 + hydrogen atom, [H] | 478.9 |
| N-H | [NH]S(=O)(=O)c1nncs1 + hydrogen atom, [H] | 456.1 |
| C-S | N[S](=O)=O + [c]1nncs1 | 339.3 |
| N-S | amino radical, [NH2] + O=[S](=O)c1nncs1 | 338.8 |

C#CCC(=O)Nc1cccc(C(=O)OC)c1

| bond | radicals formed | bond dissociation enthalpy (kJ/mol) |
| --- | --- | --- |
| C-H | [C]#CCC(=O)Nc1cccc(C(=O)OC)c1 + hydrogen atom, [H] | 559.5 |
| C-C | [C]#C + [CH2]C(=O)Nc1cccc(C(=O)OC)c1 | 511.2 |
| C-H | C#CCC(=O)Nc1[c]c(C(=O)OC)ccc1 + hydrogen atom, [H] | 479.3 |
| C-H | C#CCC(=O)Nc1cc[c]c(C(=O)OC)c1 + hydrogen atom, [H] | 478.8 |
| C-N | C#CCC([NH])=O + COC(=O)c1c[c]ccc1 | 475.2 |
| C-H | C#CCC(=O)Nc1[c]ccc(C(=O)OC)c1 + hydrogen atom, [H] | 475.1 |
| C-H | C#CCC(=O)Nc1c[c]cc(C(=O)OC)c1 + hydrogen atom, [H] | 472.5 |
| C-C | C#CCC(=O)Nc1c[c]ccc1 + CO[C]=O | 452.0 |
| C-O | C#CCC(=O)Nc1cccc([C]=O)c1 + methoxy radical, C[O] | 422.0 |
| N-H | C#CCC(=O)[N]c1cccc(C(=O)OC)c1 + hydrogen atom, [H] | 420.8 |
| C-H | C#CCC(=O)Nc1cccc(C(=O)O[CH2])c1 + hydrogen atom, [H] | 416.3 |
| C-O | C#CCC(=O)Nc1cccc(C([O])=O)c1 + methyl radical, [CH3] | 367.6 |
| C-N | C#CC[C]=O + COC(=O)c1cccc([NH])c1 | 366.5 |
| C-H | C#C[CH]C(=O)Nc1cccc(C(=O)OC)c1 + hydrogen atom, [H] | 361.2 |
| C-C | C#C[CH2] + COC(=O)c1cccc(N[C]=O)c1 | 323.6 |

O=COCc1ccccc1

| bond | radicals formed | bond dissociation enthalpy (kJ/mol) |
| --- | --- | --- |
| C-H | O=COCc1[c]cccc1 + hydrogen atom, [H] | 472.1 |
| C-H | O=COCc1cc[c]cc1 + hydrogen atom, [H] | 471.9 |
| C-H | O=COCc1c[c]ccc1 + hydrogen atom, [H] | 471.8 |
| C-C | [CH2]OC=O + phenyl radical, [c]1ccccc1 | 426.1 |
| C-O | formyl radical, [CH]=O + [O]Cc1ccccc1 | 417.6 |
| C-H | O=[C]OCc1ccccc1 + hydrogen atom, [H] | 413.2 |
| C-H | O=CO[CH]c1ccccc1 + hydrogen atom, [H] | 362.3 |
| C-O | [O]C=O + benzyl radical, [CH2]c1ccccc1 | 329.9 |

C=Cc1cc(C)on1

| bond | radicals formed | bond dissociation enthalpy (kJ/mol) |
| --- | --- | --- |
| C-C | vinyl radical, [CH]=C + Cc1c[c]no1 | 508.0 |
| C-H | C=Cc1[c]c(C)on1 + hydrogen atom, [H] | 505.8 |
| C-C | C=Cc1c[c]on1 + methyl radical, [CH3] | 471.2 |
| C-H | [CH]=Cc1cc(C)on1 + hydrogen atom, [H] | 466.9 |
| C-H | C=[C]c1cc(C)on1 + hydrogen atom, [H] | 452.4 |
| C-H | [CH2]c1cc(C=C)no1 + hydrogen atom, [H] | 377.5 |